## Conformers, calculated (gas phase, atoms numbered as in the SMILES, hydrogens last, machine-learned potential, ±0.1 kcal/mol)

### O=C(N[C@H]1CCO[C@H]2CCCCC[C@@H]12)C1CCCCCC1

{"conformer": "1", "shape": "O1-C2-N3-C4 -7°; C2-N3-C4-C5 163°; O1-C2-C15-C16 -47°; N3 on C4 equatorial; C9 on C8 equatorial; C13 on C14 axial", "energy_above_the_lowest_kcal_per_mol": 0.00}
{"conformer": "2", "shape": "O1-C2-N3-C4 6°; C2-N3-C4-C5 74°; O1-C2-C15-C16 -97°; N3 on C4 equatorial; C9 on C8 equatorial; C13 on C14 axial", "energy_above_the_lowest_kcal_per_mol": 1.00}
{"conformer": "3", "shape": "O1-C2-N3-C4 6°; C2-N3-C4-C5 75°; O1-C2-C15-C16 -93°; N3 on C4 equatorial; C9 on C8 equatorial; C13 on C14 axial", "energy_above_the_lowest_kcal_per_mol": 1.31}
{"conformer": "4", "shape": "O1-C2-N3-C4 3°; C2-N3-C4-C5 94°; O1-C2-C15-C16 77°; N3 on C4 equatorial; C9 on C8 equatorial; C13 on C14 axial", "energy_above_the_lowest_kcal_per_mol": 1.65}

### O=C(N[C@H]1CCO[C@@H]2CCCCC[C@H]21)C1CCCCCC1

{"conformer": "1", "shape": "O1-C2-N3-C4 -2°; C2-N3-C4-C5 134°; O1-C2-C15-C16 -46°; N3 on C4 axial; C9 on C8 equatorial; C13 on C14 equatorial", "energy_above_the_lowest_kcal_per_mol": 0.00}
{"conformer": "2", "shape": "O1-C2-N3-C4 -4°; C2-N3-C4-C5 105°; O1-C2-C15-C16 -50°; N3 on C4 axial; C9 on C8 equatorial; C13 on C14 equatorial", "energy_above_the_lowest_kcal_per_mol": 0.31}
{"conformer": "3", "shape": "O1-C2-N3-C4 3°; C2-N3-C4-C5 76°; O1-C2-C15-C16 -72°; N3 on C4 axial; C9 on C8 equatorial; C13 on C14 equatorial", "energy_above_the_lowest_kcal_per_mol": 0.44}
{"conformer": "4", "shape": "O1-C2-N3-C4 0°; C2-N3-C4-C5 131°; O1-C2-C15-C16 -14°; N3 on C4 axial; C9 on C8 equatorial; C13 on C14 equatorial", "energy_above_the_lowest_kcal_per_mol": 0.49}
{"conformer": "5", "shape": "O1-C2-N3-C4 -1°; C2-N3-C4-C5 129°; O1-C2-C15-C16 -173°; N3 on C4 axial; C9 on C8 equatorial; C13 on C14 equatorial", "energy_above_the_lowest_kcal_per_mol": 1.24}

### O=C(N[C@H]1CCO[C@@H]2CCCCC[C@@H]21)C1CCCCCC1

{"conformer": "1", "shape": "O1-C2-N3-C4 0°; C2-N3-C4-C5 137°; O1-C2-C15-C16 -68°; N3 on C4 equatorial; C9 on C8 axial; C13 on C14 equatorial", "energy_above_the_lowest_kcal_per_mol": 0.00}
{"conformer": "2", "shape": "O1-C2-N3-C4 -3°; C2-N3-C4-C5 163°; O1-C2-C15-C16 -156°; N3 on C4 axial; C9 on C8 equatorial; C13 on C14 axial", "energy_above_the_lowest_kcal_per_mol": 0.52}
{"conformer": "3", "shape": "O1-C2-N3-C4 1°; C2-N3-C4-C5 70°; O1-C2-C15-C16 40°; N3 on C4 axial; C9 on C8 equatorial; C13 on C14 axial", "energy_above_the_lowest_kcal_per_mol": 0.54}
{"conformer": "4", "shape": "O1-C2-N3-C4 -2°; C2-N3-C4-C5 163°; O1-C2-C15-C16 69°; N3 on C4 axial; C9 on C8 equatorial; C13 on C14 axial", "energy_above_the_lowest_kcal_per_mol": 0.93}
{"conformer": "5", "shape": "O1-C2-N3-C4 -2°; C2-N3-C4-C5 80°; O1-C2-C15-C16 -151°; N3 on C4 axial; C9 on C8 equatorial; C13 on C14 axial", "energy_above_the_lowest_kcal_per_mol": 1.07}